**Enthalpies of isomers, computed (isolated molecules, 298.15 K, machine-learned potential, ±1.1 kJ/mol)**

C10H18N2O3

isomer	relative enthalpy (kJ/mol)
CCO[C@]12CCC[C@H]1[C@H]([N+](=O)[O-])CN2C	0
CCO[C@]12CCC[C@@H]1[C@@H]([N+](=O)[O-])CN2C	43
CCO[C@]12CCC[C@H]1[C@@H]([N+](=O)[O-])CN2C	6
CCO[C@]12CCC[C@@H]1[C@H]([N+](=O)[O-])CN2C	49

C12H12F2N2O3

isomer	relative enthalpy (kJ/mol)
C#COC(=O)[C@H]1NC[C@H](CC(F)F)[C@@]1(C)C(=O)C#N	3
C#COC(=O)[C@H]1NC[C@H](CC(F)F)[C@]1(C)C(=O)C#N	0
C#COC(=O)[C@H]1NC[C@@H](CC(F)F)[C@]1(C)C(=O)C#N	2
C#COC(=O)[C@H]1NC[C@@H](CC(F)F)[C@@]1(C)C(=O)C#N	4